Calculated heats of reaction (isolated molecules, 298.15 K, ±0.04 eV)

| reaction | reaction enthalpy (eV) | ΔG (eV) |
| --- | --- | --- |
| COC(=O)CC(O)(OC)c1ccc(C#N)cc1 + ClCl ⇌ COC(O)(CC(=O)OCCl)c1ccc(C#N)cc1 + Cl | -1.190 | -1.150 |
| COC(=O)CC(O)(OC)c1ccc(C#N)cc1 + C ⇌ CCC(=O)OC + COC(O)c1ccc(C#N)cc1 | 0.426 | 0.260 |
| COC(=O)CC(O)(OC)c1ccc(C#N)cc1 + ClCl ⇌ COC(=O)CC(O)(OC)c1ccc(C#N)cc1Cl + Cl | -1.025 | -0.974 |
| COC(=O)CC(O)(OC)c1ccc(C#N)cc1 + C ⇌ C#N + COC(=O)CC(O)(OC)c1ccc(C)cc1 | 0.393 | 0.341 |
| O=S(=O)(Nc1cc2ncccc2nn1)C1CCCC1F + ClCl ⇌ O=S(=O)(Nc1cc2ncc(Cl)cc2nn1)C1CCCC1F + Cl | -1.205 | -1.180 |
| O=S(=O)(Nc1cc2ncccc2nn1)C1CCCC1F + ClCl ⇌ O=S(=O)(Nc1cc2ncccc2nn1)C1CCC(Cl)C1F + Cl | -1.216 | -1.172 |
| O=S(=O)(Nc1cc2ncccc2nn1)C1CCCC1F + O[N+](=O)[O-] ⇌ O=[N+]([O-])c1ccnc2cc(NS(=O)(=O)C3CCCC3F)nnc12 + O | -0.846 | -0.792 |
| O=S(=O)(Nc1cc2ncccc2nn1)C1CCCC1F + ClCl ⇌ O=S(=O)(Nc1cc2ncccc2nn1)C1CCCC1(F)Cl + Cl | -1.184 | -1.138 |
| CN(C)CC1(C(=O)O)CC1C=O + ClCl ⇌ CN(CCl)CC1(C(=O)O)CC1C=O + Cl | -1.352 | -1.341 |
| CN(C)CC1(C(=O)O)CC1C=O + [H][H] ⇌ CN(C)CC(C)(CC=O)C(=O)O | -1.227 | -0.881 |
| CN(C)CC1(C(=O)O)CC1C=O + OO ⇌ CN(C)CC1(C(=O)O)CC1C(=O)O + O | -3.736 | -3.647 |
| CN(C)CC1(C(=O)O)CC1C=O + CO ⇌ COC(=O)C1(CN(C)C)CC1C=O + O | -0.042 | -0.015 |
| COC(NC(=O)c1ccccc1)C(C)(C)C + C ⇌ CC + COC(NC(=O)c1ccccc1)C(C)C | 0.221 | 0.155 |
| COC(NC(=O)c1ccccc1)C(C)(C)C + ClCl ⇌ CC(C)(C)C(NC(=O)c1ccccc1)OCCl + Cl | -1.378 | -1.324 |
| COC(NC(=O)c1ccccc1)C(C)(C)C + ClCl ⇌ COC(Cl)(NC(=O)c1ccccc1)C(C)(C)C + Cl | -1.173 | -1.110 |
| COC(NC(=O)c1ccccc1)C(C)(C)C + ClCl ⇌ COC(NC(=O)c1ccc(Cl)cc1)C(C)(C)C + Cl | -1.267 | -1.242 |